**Dissociation curves, calculated (isolated molecules, molecules kept rigid in the shapes that they have in contact, zero with the same shapes far apart, ±0.1 kcal/mol)**

**C=C=CCCl and Cc1ccccc1, Cl···C**

distance (Å): interaction energy (kcal/mol)
- 3.55: -3.7
- 3.75: -4.8
- 3.95: -5.1
- 4.15: -4.9
- 4.35: -4.5
- 4.65: -3.8
- 4.95: -3.2
- 5.45: -2.3
- 5.95: -1.6
- 6.95: -0.7
- 7.95: -0.3
- 9.95: -0.1

**Fc1ccccc1 and NC(N)=O, C···O**

- 2.86: -2.7
- 3.06: -4.2
- 3.26: -4.5
- 3.46: -4.3
- 3.66: -3.9
- 3.96: -3.1
- 4.26: -2.4
- 4.76: -1.5
- 5.26: -1.0
- 6.26: -0.4
- 7.26: -0.2
- 9.26: -0.1